**Geometry and vibrations (calculated, gas phase, Å, at the energy minimum)**

**CN(c1ccnc(N)c1)[C@@H]1C[C@@H]2CCC[C@@H](CO)[C@@H]2N1, C15H24N4O**

44
CN(c1ccnc(N)c1)[C@@H]1C[C@@H]2CCC[C@@H](CO)[C@@H]2N1 C15H24N4O
C 2.6865 -2.9649 -0.8347
H 4.2296 -5.5279 -2.1111
H -0.7359 2.4612 2.0964
H -0.5665 0.1449 -2.2780
C -1.1492 1.6281 -0.7465
H -0.1548 3.3479 -1.5943
H -0.8451 -1.2866 -0.4078
C -2.3860 3.3666 1.0432
H -0.6004 -2.7169 -1.6286
N -0.3457 0.2342 0.9625
N 1.9338 -4.8662 -2.1146
C 1.4146 -2.3819 -0.8366
H -2.0654 4.4863 -0.7741
C 0.4050 -3.0893 -1.5284
H -3.5649 1.4404 2.5040
C -1.4933 1.0785 0.6578
H -0.0451 -4.8366 -2.6546
C -0.4998 2.9994 -0.6196
C -2.5537 1.6641 2.8624
H -2.4207 0.4856 0.5827
H -0.5258 -0.3593 1.7622
H 0.3892 2.8909 0.0069
H -0.8842 4.8165 0.4735
H -2.6271 2.4375 3.6323
N 4.1266 -4.8085 -1.4150
C 2.8863 -4.1916 -1.4715
C -0.0854 -0.5177 -0.2525
H 1.9692 0.5406 0.6171
H -2.0601 1.7200 -1.3410
C 2.3366 -0.4052 0.2334
H 3.0262 -0.2279 -0.5966
H -3.3035 3.0177 0.5598
H 2.8822 -0.9032 1.0355
C -1.7149 2.1678 1.7074
N 1.1941 -1.1939 -0.1841
H -2.4818 0.1739 4.1235
C 0.7248 -4.2929 -2.1212
O -1.9479 0.4881 3.3928
H -2.6918 4.0999 1.7916
H 0.7792 0.9922 -1.5253
C -0.2071 0.5641 -1.3397
H 3.5157 -2.5017 -0.3234
C -1.4612 4.0185 0.0046
H 4.9179 -4.1926 -1.3505

Frequencies (harmonic, cm-1): 16, 20, 39, 68, 103, 134, 142, 165, 183, 192, 197, 222, 233, 254, 264, 289, 304, 345, 359, 377, 393, 426, 446, 468, 478, 494, 509, 558, 570, 593, 627, 650, 674, 685, 749, 776, 783, 786, 826, 831, 875, 899, 904, 920, 946, 959, 980, 988, 998, 1013, 1028, 1037, 1066, 1068, 1083, 1097, 1106, 1121, 1127, 1145, 1147, 1152, 1166, 1173, 1181, 1221, 1241, 1249, 1257, 1260, 1284, 1291, 1301, 1309, 1313, 1322, 1323, 1346, 1347, 1358, 1366, 1375, 1388, 1398, 1400, 1410, 1436, 1442, 1453, 1462, 1491, 1492, 1495, 1502, 1506, 1512, 1524, 1534, 1547, 1598, 1642, 1658, 2914, 2993, 3009, 3017, 3028, 3034, 3038, 3041, 3048, 3050, 3054, 3067, 3074, 3076, 3092, 3110, 3158, 3166, 3216, 3234, 3541, 3574, 3690, 3858
Zero-point energy: 243.8 kcal/mol
Entropy at 298.15 K (vibrations below 60 cm^-1 counted as 60): 580.1 J/(mol K)
Rotational constants (GHz): 0.811, 0.147, 0.140

**CN(c1ccnc(N)c1)[C@@H]1C[C@H]2CCC[C@@H](CO)[C@@H]2N1, C15H24N4O**

44
CN(c1ccnc(N)c1)[C@@H]1C[C@H]2CCC[C@@H](CO)[C@@H]2N1 C15H24N4O
H 2.2447 -1.0402 -2.2889
H -0.9284 -0.1425 4.2733
H -1.7786 0.6444 -1.9917
H -2.6111 -0.9870 2.7114
C 0.1863 0.4447 -2.8745
H 3.0007 0.5365 -2.0169
C -1.1997 0.6020 -2.9021
C -0.4997 -1.3037 2.5210
H 0.1704 -2.1198 2.2235
H -0.9268 0.6915 1.9269
C -0.1822 -0.8807 3.9601
C 0.8394 0.2718 -4.1100
H 2.4651 -0.4432 -0.6499
C 1.4580 0.8942 3.1694
C -1.9353 -1.7980 2.4098
H -0.2951 -1.7391 4.6248
H -0.4889 1.5724 -0.7145
H 0.0705 -1.1632 -0.0839
H 1.9634 -1.0491 3.9301
H 1.8598 -0.4087 1.5294
H -3.5786 0.9535 -5.0994
N 0.9035 0.4558 -1.6957
C 1.1829 0.4270 1.7537
N -0.4309 -0.3198 0.1846
H 2.2200 1.6122 0.2101
C 0.0815 0.2931 -5.2641
H 1.9093 0.1558 -4.1766
H 2.4781 1.2666 3.2767
H 0.7852 1.7229 3.4129
N -3.2354 0.7102 -4.1859
C 1.2241 1.4295 0.6072
H 0.8251 2.3881 0.9427
H -3.6721 1.2127 -3.4340
C -1.8564 0.6123 -4.1357
C 1.2138 -0.2766 4.1247
H 1.3537 0.0427 5.1580
O -2.2650 -2.2758 1.1215
H -2.0352 -1.5760 0.4962
C 2.2223 -0.1459 -1.6671
N -1.2428 0.4680 -5.3116
H -2.0942 -2.6290 3.0973
C -0.2369 -0.1105 1.6248
H 0.5712 0.1732 -6.2224
C 0.2646 0.8279 -0.4647

Frequencies (harmonic, cm-1): 26, 35, 38, 93, 110, 114, 148, 159, 180, 187, 221, 226, 239, 275, 291, 331, 348, 362, 376, 386, 422, 447, 469, 473, 497, 512, 537, 543, 577, 583, 611, 630, 673, 721, 753, 755, 799, 821, 834, 854, 863, 877, 890, 923, 949, 968, 973, 981, 1000, 1002, 1032, 1039, 1060, 1085, 1089, 1093, 1099, 1111, 1141, 1142, 1150, 1154, 1162, 1167, 1179, 1197, 1233, 1245, 1257, 1271, 1289, 1300, 1307, 1314, 1323, 1330, 1345, 1360, 1365, 1375, 1377, 1383, 1383, 1396, 1410, 1414, 1440, 1451, 1464, 1470, 1490, 1492, 1494, 1499, 1503, 1512, 1516, 1530, 1545, 1605, 1642, 1659, 2961, 2977, 2982, 3004, 3016, 3018, 3018, 3026, 3054, 3072, 3076, 3082, 3082, 3083, 3086, 3119, 3133, 3168, 3204, 3224, 3462, 3581, 3699, 3705
Zero-point energy: 244.2 kcal/mol
Entropy at 298.15 K (vibrations below 60 cm^-1 counted as 60): 571.5 J/(mol K)
Rotational constants (GHz): 0.653, 0.179, 0.153

**CC(=O)[C@@H](O)C(=O)OCc1ccccc1, C11H12O4**

27
CC(=O)[C@@H](O)C(=O)OCc1ccccc1 C11H12O4
C -0.6029 -1.4620 2.8854
H -0.5120 -1.8859 -2.0708
C 0.6501 -1.7565 2.3602
C 1.0587 0.6514 -1.5796
C 1.3395 -0.7995 1.6216
O -0.0948 1.9881 -3.2551
H 0.4999 0.0386 -3.5159
C -1.2427 0.1234 -2.2671
H 1.0882 -2.7317 2.5185
O -2.2419 0.7894 -2.4172
C -1.2304 -1.2176 -1.6009
H -2.2293 -1.6417 -1.6177
C 0.7830 0.4599 1.4121
H -0.9122 1.7257 1.7747
H 1.4262 2.4752 1.0112
O 1.8803 -0.2178 -1.4367
O 0.8078 1.6228 -0.6993
C -1.1662 -0.2061 2.6757
H -0.9180 -1.0845 -0.5616
C 1.4863 1.4841 0.5715
H 2.3022 -1.0318 1.1879
C 0.0911 0.7075 -2.7537
H -2.1398 0.0265 3.0831
H 2.5246 1.2142 0.3974
C -0.4742 0.7503 1.9437
H -1.1393 -2.2065 3.4563
H -1.0343 2.1845 -3.1238

Frequencies (harmonic, cm-1): 26, 30, 39, 70, 83, 127, 141, 188, 194, 247, 307, 359, 376, 403, 410, 436, 472, 493, 516, 600, 628, 642, 710, 737, 743, 776, 830, 840, 862, 877, 940, 991, 991, 1004, 1010, 1020, 1026, 1048, 1051, 1109, 1161, 1175, 1200, 1207, 1234, 1244, 1279, 1316, 1339, 1353, 1366, 1404, 1406, 1431, 1468, 1483, 1490, 1500, 1534, 1634, 1655, 1774, 1790, 3036, 3049, 3093, 3117, 3155, 3168, 3176, 3185, 3194, 3202, 3210, 3688
Zero-point energy: 134.5 kcal/mol
Entropy at 298.15 K (vibrations below 60 cm^-1 counted as 60): 501.4 J/(mol K)
Rotational constants (GHz): 1.016, 0.426, 0.379

**C[C@@H]1CS[C@@H]2CC[C@@H](NC[C@@H]3CCCc4cscc43)CC[C@@H]2C1, C20H31NS2**

54
C[C@@H]1CS[C@@H]2CC[C@@H](NC[C@@H]3CCCc4cscc43)CC[C@@H]2C1 C20H31NS2
C -0.4145 0.7568 -0.3727
H 6.4831 -0.0800 1.6756
C 2.7780 1.5967 0.6093
H 0.5539 1.6684 -2.0276
H -1.5828 1.3520 -1.9199
H -4.6259 -0.9404 1.2771
H -1.3938 -0.8912 -2.6491
H 5.6163 2.2490 1.2084
H 0.5923 2.6475 -0.5779
H -4.5939 -2.5082 -3.7059
H -3.0996 0.5367 0.4254
C -2.8644 0.4445 -0.6351
H 2.7641 1.3395 -1.4957
C 1.8437 1.5838 1.8416
H -6.4690 -3.9799 -1.5272
C -2.7916 -1.0409 -1.0181
C -4.8279 -1.5846 0.4378
H -0.8409 1.7536 1.4626
H 0.5648 0.2602 2.9287
H 6.7753 1.0422 3.0077
C -0.4836 0.7682 1.1492
S -6.2135 -2.5848 0.4547
N -1.6793 1.2421 -0.9187
H 5.4528 -0.1279 3.1080
H -3.6990 0.8970 -1.1748
C 0.8176 0.4479 1.8829
C 5.0396 1.5304 1.7998
C -2.4231 -1.2185 -2.4912
C 0.7018 1.6234 -0.9448
H -3.0631 -0.5705 -3.1019
H -0.2018 -0.2796 -0.6866
C -4.0882 -1.7459 -0.7049
C 2.1041 1.0841 -0.6643
C -4.6754 -2.7098 -1.5852
H -2.1985 -2.7914 -3.9573
H 1.2659 -0.4784 1.5134
H 4.0110 3.3237 2.5065
C 4.2856 2.3327 2.8679
C -5.8278 -3.2411 -1.0750
H 3.8018 -0.1606 1.2870
H 4.5637 0.6131 -0.0902
C -4.0682 -3.0532 -2.9164
H -2.0224 -3.3200 -2.2901
H -2.0042 -1.5162 -0.4212
H -1.2382 0.0456 1.4680
H 4.8991 2.4706 3.7581
H 1.2946 2.5272 1.8692
C 4.0640 0.8126 0.8606
C 5.9990 0.5350 2.4347
C -2.5946 -2.6616 -2.9497
S 2.7890 1.4831 3.4041
H 2.0699 -0.0097 -0.6383
H -4.1958 -4.1152 -3.1273
H 3.0503 2.6420 0.4285

Frequencies (harmonic, cm-1): 20, 22, 26, 58, 63, 80, 113, 131, 152, 167, 192, 208, 233, 247, 255, 264, 280, 303, 309, 317, 353, 364, 369, 388, 406, 416, 428, 449, 481, 484, 495, 524, 534, 552, 565, 587, 659, 674, 714, 727, 741, 743, 776, 788, 799, 820, 845, 858, 863, 868, 877, 884, 896, 909, 923, 943, 952, 962, 974, 980, 1021, 1030, 1042, 1058, 1066, 1066, 1078, 1088, 1107, 1110, 1120, 1140, 1144, 1148, 1158, 1178, 1185, 1192, 1203, 1208, 1219, 1224, 1226, 1232, 1261, 1265, 1281, 1285, 1291, 1305, 1310, 1324, 1335, 1347, 1350, 1355, 1360, 1360, 1369, 1378, 1379, 1382, 1388, 1391, 1398, 1404, 1407, 1410, 1417, 1419, 1475, 1481, 1481, 1486, 1486, 1488, 1492, 1494, 1500, 1503, 1504, 1505, 1507, 1517, 1582, 2912, 2994, 3002, 3005, 3009, 3014, 3017, 3020, 3021, 3022, 3027, 3028, 3028, 3038, 3043, 3050, 3062, 3062, 3066, 3068, 3069, 3073, 3079, 3084, 3091, 3101, 3104, 3108, 3238, 3243, 3522
Zero-point energy: 301.8 kcal/mol
Entropy at 298.15 K (vibrations below 60 cm^-1 counted as 60): 639.6 J/(mol K)
Rotational constants (GHz): 0.533, 0.077, 0.073

**C[C@@H]1CS[C@@H]2CC[C@@H](NC[C@@H]3CCCc4cscc43)CC[C@H]2C1, C20H31NS2**

54
C[C@@H]1CS[C@@H]2CC[C@@H](NC[C@@H]3CCCc4cscc43)CC[C@H]2C1 C20H31NS2
H -2.1419 4.2817 2.8784
C -1.3049 1.9168 1.7296
C 1.2684 1.9486 -1.1998
H -2.6226 -4.9177 -2.5872
N 1.5495 -0.4820 -0.8590
S 1.1945 1.7785 3.6575
H 1.1349 -2.9645 -1.5919
C 1.1909 1.4195 1.8728
H 1.7979 2.8927 -1.0479
H -3.9198 -3.6933 -0.4558
H 1.5991 -0.8571 -2.9459
C 0.9021 -0.9045 -2.0931
H 2.2295 -1.1894 -0.6040
C -1.4374 3.7328 3.5037
H -0.4524 0.9050 -0.4724
C 3.1615 0.9959 0.2352
H -1.6870 3.9303 4.5467
H 0.3226 3.2586 1.2752
C -0.0017 1.8923 -0.3535
C -0.5304 1.4339 4.0562
C 2.2560 0.7955 -0.9836
S -2.4902 -2.2297 0.8719
C 2.5948 1.8071 1.3968
C -0.9968 -1.8467 0.1373
H -1.5280 0.8557 1.5703
H -0.8350 -4.5818 -4.3569
C -0.8627 -2.4330 -1.0945
H 3.4667 0.0120 0.6030
H -0.2796 -1.2148 0.6324
H -2.5112 1.8921 3.4738
C -1.5076 2.2403 3.2077
C 0.0141 -2.8410 -3.3999
H 2.9048 0.7680 -1.8736
C -0.7386 -4.1642 -3.3544
H 2.5819 2.8696 1.1427
H 0.9420 -2.9450 -3.9645
C -2.9642 -3.1953 -0.4567
H -0.5976 -2.0990 -3.9246
C -2.0100 -3.2204 -1.4364
C 0.3434 -2.3212 -1.9986
C -2.1189 -3.9626 -2.7387
C 0.0868 2.1960 1.1478
H 3.2954 1.7091 2.2296
H -0.4384 4.1260 3.3228
H -0.7157 2.6053 -0.7747
H 4.0770 1.4920 -0.0930
H -0.7147 0.3648 3.9296
H 1.0328 0.3445 1.7434
H -0.1698 -4.8830 -2.7581
H 0.9631 1.9463 -2.2484
H 0.0804 -0.2200 -2.3170
H -2.0398 2.4724 1.1405
H -0.6397 1.6699 5.1154
H -2.7339 -3.3870 -3.4365

Frequencies (harmonic, cm-1): 23, 26, 34, 60, 68, 100, 114, 154, 168, 173, 194, 203, 212, 222, 239, 265, 288, 308, 312, 323, 334, 358, 368, 392, 395, 414, 434, 438, 464, 480, 486, 512, 547, 569, 628, 630, 643, 683, 721, 723, 753, 760, 777, 796, 815, 825, 844, 858, 873, 875, 878, 887, 907, 909, 937, 946, 951, 968, 974, 992, 1007, 1014, 1031, 1047, 1063, 1067, 1092, 1099, 1100, 1112, 1121, 1135, 1142, 1143, 1149, 1163, 1174, 1189, 1196, 1206, 1210, 1225, 1229, 1235, 1255, 1269, 1281, 1283, 1298, 1304, 1310, 1315, 1325, 1356, 1359, 1364, 1368, 1373, 1377, 1379, 1383, 1388, 1391, 1396, 1399, 1404, 1413, 1416, 1420, 1424, 1465, 1475, 1477, 1479, 1487, 1488, 1489, 1494, 1501, 1502, 1503, 1511, 1514, 1518, 1582, 2920, 2927, 2977, 3000, 3008, 3011, 3013, 3020, 3021, 3024, 3026, 3030, 3032, 3034, 3034, 3036, 3053, 3055, 3061, 3067, 3074, 3075, 3079, 3082, 3086, 3091, 3104, 3122, 3238, 3257, 3492
Zero-point energy: 301.9 kcal/mol
Entropy at 298.15 K (vibrations below 60 cm^-1 counted as 60): 633.5 J/(mol K)
Rotational constants (GHz): 0.354, 0.142, 0.114